Bonds broken and formed, computed (gas phase, 298.15 K, bond dissociation enthalpies in kJ/mol, ±2 kJ/mol):

Nc1cccc(NC(=O)CS)c1 + [H][H] (hydrogen) → CC(=O)Nc1cccc(N)c1 + S (hydrogen sulfide); broken C-S in Nc1cccc(NC(=O)CS)c1 298.5, H-H in [H][H] (hydrogen) 435.4; formed C-H in CC(=O)Nc1cccc(N)c1 409.4, S-H in S (hydrogen sulfide) 380.5; ΔH 733.9 - 789.9 = -56.0 kJ/mol